Heats of reaction (computed, gas phase, 298.15 K, ±3 kJ/mol)

{"reaction": "CC(C)C(N)C(=O)NCBr + O → CC(C)C(N)C(=O)O + NCBr", "type": "hydrolysis of the C(=O)-N bond", "heat_of_reaction_kj_per_mol": 19, "delta_g_kj_per_mol": 13}
{"reaction": "CC(C)C(N)C(=O)NCBr + N → CC(C)C(N)C(=O)NCN + Br", "type": "exchange of bromine for amino", "heat_of_reaction_kj_per_mol": 9, "delta_g_kj_per_mol": 11}
{"reaction": "CC(C)C(N)C(=O)NCBr + C → CC(N)C(=O)NCBr + CCC", "type": "exchange of groups with methane", "heat_of_reaction_kj_per_mol": 18, "delta_g_kj_per_mol": 8}
{"reaction": "CC(C)C(N)C(=O)NCBr + ClCl → CC(C)C(N)C(=O)NC(Cl)Br + Cl", "type": "chlorination of a saturated carbon", "heat_of_reaction_kj_per_mol": -106, "delta_g_kj_per_mol": -103}
{"reaction": "CC(C)C(N)C(=O)NCBr + Cl → CC(C)C(N)C(=O)NCCl + Br", "type": "exchange of bromine for chlorine", "heat_of_reaction_kj_per_mol": 10, "delta_g_kj_per_mol": 9}
{"reaction": "CC(C)C(N)C(=O)NCBr + ClCl → CC(C)C(N)(Cl)C(=O)NCBr + Cl", "type": "chlorination of a saturated carbon", "heat_of_reaction_kj_per_mol": -123, "delta_g_kj_per_mol": -119}
{"reaction": "CC(C)C(N)C(=O)NCC#N + O → CC(C)C(N)C(=O)O + N#CCN", "type": "hydrolysis of the C(=O)-N bond", "heat_of_reaction_kj_per_mol": 26, "delta_g_kj_per_mol": 20}
{"reaction": "CC(C)C(N)C(=O)NCC#N + O → CC(C)C(N)C(=O)NCC(N)=O", "type": "addition of water to the C≡N bond", "heat_of_reaction_kj_per_mol": -94, "delta_g_kj_per_mol": -45}
{"reaction": "CC(C)C(N)C(=O)NCC#N + ClCl → CC(CCl)C(N)C(=O)NCC#N + Cl", "type": "chlorination of a saturated carbon", "heat_of_reaction_kj_per_mol": -120, "delta_g_kj_per_mol": -115}
{"reaction": "CC(C)C(N)C(=O)NCC#N + C → CC(N)C(=O)NCC#N + CCC", "type": "exchange of groups with methane", "heat_of_reaction_kj_per_mol": 18, "delta_g_kj_per_mol": 8}
{"reaction": "CC(C)C(N)C(=O)NCC#N + C → CC(C)C + N#CCNC(=O)CN", "type": "exchange of groups with methane", "heat_of_reaction_kj_per_mol": 23, "delta_g_kj_per_mol": 14}
{"reaction": "CC(C)C(N)C(=O)NCC#N + ClCl → CC(C)C(N)C(=O)NC(Cl)C#N + Cl", "type": "chlorination of a saturated carbon", "heat_of_reaction_kj_per_mol": -107, "delta_g_kj_per_mol": -104}
{"reaction": "CC(C)C(N)C(=O)NCC(=O)O + ClCl → CC(C)C(N)C(=O)NC(Cl)C(=O)O + Cl", "type": "chlorination of a saturated carbon", "heat_of_reaction_kj_per_mol": -112, "delta_g_kj_per_mol": -112}
{"reaction": "CC(C)C(N)C(=O)NCC(=O)O + CO → COC(=O)CNC(=O)C(N)C(C)C + O", "type": "esterification with methanol", "heat_of_reaction_kj_per_mol": -19, "delta_g_kj_per_mol": -18}
{"reaction": "CC(C)C(N)C(=O)NCC(=O)O + CN → CNC(=O)CNC(=O)C(N)C(C)C + O", "type": "condensation of the acid with methylamine", "heat_of_reaction_kj_per_mol": -36, "delta_g_kj_per_mol": -35}
{"reaction": "CC(C)C(N)C(=O)NCC(=O)O + C → CC(N)C(=O)NCC(=O)O + CCC", "type": "exchange of groups with methane", "heat_of_reaction_kj_per_mol": 17, "delta_g_kj_per_mol": 8}
{"reaction": "CC(C)C(N)C(=O)NCC(=O)O + C → CCNC(=O)C(N)C(C)C + O=CO", "type": "exchange of groups with methane", "heat_of_reaction_kj_per_mol": 37, "delta_g_kj_per_mol": 25}
{"reaction": "CC(C)C(N)C(=O)NCC(=O)O → CNC(=O)C(N)C(C)C + O=C=O", "type": "loss of carbon dioxide", "heat_of_reaction_kj_per_mol": -24, "delta_g_kj_per_mol": -75}
{"reaction": "CC(C)C(N)C(=O)NCC(=O)O + ClCl → CC(C)C(N)(Cl)C(=O)NCC(=O)O + Cl", "type": "chlorination of a saturated carbon", "heat_of_reaction_kj_per_mol": -126, "delta_g_kj_per_mol": -126}
{"reaction": "CC(C)C(N)C(=O)NCC(=O)O + O → CC(C)C(N)C(=O)O + NCC(=O)O", "type": "hydrolysis of the C(=O)-N bond", "heat_of_reaction_kj_per_mol": 32, "delta_g_kj_per_mol": 21}
{"reaction": "CC(C)C(N)C(=O)NCC(C)(C)C + O → CC(C)(C)CN + CC(C)C(N)C(=O)O", "type": "hydrolysis of the C(=O)-N bond", "heat_of_reaction_kj_per_mol": 41, "delta_g_kj_per_mol": 33}
{"reaction": "CC(C)C(N)C(=O)NCC(C)(C)C + C → CC(N)C(=O)NCC(C)(C)C + CCC", "type": "exchange of groups with methane", "heat_of_reaction_kj_per_mol": 18, "delta_g_kj_per_mol": 8}
{"reaction": "CC(C)C(N)C(=O)NCC(C)(C)C + ClCl → CC(C)C(N)C(=O)NC(Cl)C(C)(C)C + Cl", "type": "chlorination of a saturated carbon", "heat_of_reaction_kj_per_mol": -129, "delta_g_kj_per_mol": -127}
{"reaction": "CC(C)C(N)C(=O)NCC(C)(C)C + ClCl → CC(C)(C)CNC(=O)C(N)C(C)(C)Cl + Cl", "type": "chlorination of a saturated carbon", "heat_of_reaction_kj_per_mol": -135, "delta_g_kj_per_mol": -129}
{"reaction": "CC(C)C(N)C(=O)NCC(C)(C)C + C → CC(C)(C)CNC(=O)CN + CC(C)C", "type": "exchange of groups with methane", "heat_of_reaction_kj_per_mol": 23, "delta_g_kj_per_mol": 14}